Calculated bond strengths (gas phase, 298.15 K, from a machine-learned potential, ±2 kJ/mol)

CON1CC(NC(C)=O)CC1=O:

bond: radicals formed, bond dissociation enthalpy (kJ/mol)
- C-O: [CH3] + CC(=O)NC1CC(=O)N([O])C1, 241
- N-O: C[O] + CC(=O)NC1C[N]C(=O)C1, 252
- C-N: CON1C[CH]CC1=O + CC([NH])=O, 397
- C-N: CON1CC([NH])CC1=O + C[C]=O, 404
- C-C: CON1CC(N[C]=O)CC1=O + [CH3], 373
- C-H: [CH2]ON1CC(NC(C)=O)CC1=O + [H], 417
- C-H: CON1[CH]C(NC(C)=O)CC1=O + [H], 396
- C-H: CON1C[C](NC(C)=O)CC1=O + [H], 393
- N-H: CON1CC([N]C(C)=O)CC1=O + [H], 451
- C-H: [CH2]C(=O)NC1CC(=O)N(OC)C1 + [H], 414
- C-H: CON1CC(NC(C)=O)[CH]C1=O + [H], 402

FC(F)(F)c1ccnc(Br)c1:

- C-F: [F] + F[C](F)c1ccnc(Br)c1, 493
- C-C: F[C](F)F + Brc1c[c]ccn1, 451
- C-Br: FC(F)(F)c1c[c]ncc1 + [Br], 323
- C-H: FC(F)(F)c1[c]cnc(Br)c1 + [H], 484
- C-H: FC(F)(F)c1c[c]nc(Br)c1 + [H], 456
- C-H: FC(F)(F)c1[c]c(Br)ncc1 + [H], 484

CS(=O)(=O)CNCCc1ccccc1:

- C-S: [CH3] + O=[S](=O)CNCCc1ccccc1, 274
- C-S: C[S](=O)=O + [CH2]NCCc1ccccc1, 272
- C-N: [CH2]S(C)(=O)=O + [NH]CCc1ccccc1, 366
- C-N: CS(=O)(=O)C[NH] + [CH2]Cc1ccccc1, 360
- C-C: [CH2]NCS(C)(=O)=O + [CH2]c1ccccc1, 297
- C-C: [CH2]CNCS(C)(=O)=O + [c]1ccccc1, 436
- C-H: [CH2]S(=O)(=O)CNCCc1ccccc1 + [H], 437
- C-H: CS(=O)(=O)[CH]NCCc1ccccc1 + [H], 366
- N-H: CS(=O)(=O)C[N]CCc1ccccc1 + [H], 396
- C-H: CS(=O)(=O)CN[CH]Cc1ccccc1 + [H], 387
- C-H: CS(=O)(=O)CNC[CH]c1ccccc1 + [H], 374
- C-H: CS(=O)(=O)CNCCc1[c]cccc1 + [H], 472
- C-H: CS(=O)(=O)CNCCc1c[c]ccc1 + [H], 472
- C-H: CS(=O)(=O)CNCCc1cc[c]cc1 + [H], 473

NN=Cc1ccc(N)cc1:

- N-N: [NH2] + [N]=Cc1ccc(N)cc1, 263
- C-C: [CH]=NN + Nc1cc[c]cc1, 462
- C-N: NN=Cc1cc[c]cc1 + [NH2], 437
- N-H: [NH]N=Cc1ccc(N)cc1 + [H], 354
- C-H: NN=[C]c1ccc(N)cc1 + [H], 425
- C-H: NN=Cc1[c]cc(N)cc1 + [H], 469
- C-H: NN=Cc1c[c]c(N)cc1 + [H], 473
- N-H: [NH]c1ccc(C=NN)cc1 + [H], 370

CCc1ccccc1C(C)=O:

- C-C: [CH3] + [CH2]c1ccccc1C(C)=O, 325
- C-C: [CH2]C + CC(=O)c1[c]cccc1, 414
- C-C: CCc1[c]cccc1 + C[C]=O, 399
- C-C: CCc1ccccc1[C]=O + [CH3], 345
- C-H: [CH2]Cc1ccccc1C(C)=O + [H], 426
- C-H: C[CH]c1ccccc1C(C)=O + [H], 368
- C-H: CCc1[c]cccc1C(C)=O + [H], 471
- C-H: CCc1c[c]ccc1C(C)=O + [H], 471
- C-H: CCc1cc[c]cc1C(C)=O + [H], 473
- C-H: CCc1ccc[c]c1C(C)=O + [H], 464
- C-H: [CH2]C(=O)c1ccccc1CC + [H], 401

CC(=O)CCS(N)(=O)=O:

- C-C: [CH3] + NS(=O)(=O)CC[C]=O, 361
- C-C: C[C]=O + [CH2]CS(N)(=O)=O, 352
- C-C: [CH2]C(C)=O + [CH2]S(N)(=O)=O, 369
- C-S: [CH2]CC(C)=O + N[S](=O)=O, 319
- N-S: CC(=O)CC[S](=O)=O + [NH2], 327
- C-H: [CH2]C(=O)CCS(N)(=O)=O + [H], 407
- C-H: CC(=O)[CH]CS(N)(=O)=O + [H], 391
- C-H: CC(=O)C[CH]S(N)(=O)=O + [H], 416
- N-H: CC(=O)CCS([NH])(=O)=O + [H], 447

CNC(=O)C(CCl)S(C)(=O)=O:

- C-N: [CH3] + CS(=O)(=O)C(CCl)C([NH])=O, 414
- C-N: C[NH] + CS(=O)(=O)C([C]=O)CCl, 427
- C-C: CN[C]=O + CS(=O)(=O)[CH]CCl, 367
- C-C: CNC(=O)[CH]S(C)(=O)=O + [CH2]Cl, 360
- C-Cl: [CH2]C(C(=O)NC)S(C)(=O)=O + [Cl], 341
- C-S: CNC(=O)[CH]CCl + C[S](=O)=O, 275
- C-S: CNC(=O)C(CCl)[S](=O)=O + [CH3], 308
- C-H: [CH2]NC(=O)C(CCl)S(C)(=O)=O + [H], 394
- N-H: C[N]C(=O)C(CCl)S(C)(=O)=O + [H], 457
- C-H: CNC(=O)[C](CCl)S(C)(=O)=O + [H], 396
- C-H: CNC(=O)C([CH]Cl)S(C)(=O)=O + [H], 406
- C-H: [CH2]S(=O)(=O)C(CCl)C(=O)NC + [H], 436

CN(C)c1nc(C(N)=O)c[nH]1:

- C-N: [CH3] + C[N]c1nc(C(N)=O)c[nH]1, 276
- C-N: C[N]C + NC(=O)c1c[nH][c]n1, 431
- C-C: CN(C)c1n[c]c[nH]1 + N[C]=O, 465
- C-N: CN(C)c1nc([C]=O)c[nH]1 + [NH2], 428
- C-H: [CH2]N(C)c1nc(C(N)=O)c[nH]1 + [H], 382
- N-H: CN(C)c1nc(C([NH])=O)c[nH]1 + [H], 480
- C-H: CN(C)c1nc(C(N)=O)[c][nH]1 + [H], 506
- N-H: CN(C)C1=NC(C(N)=O)=C[N]1 + [H], 325